Calculated positions (bohr), molecules relaxed and distorted. Atoms in the order of the SMILES, hydrogens last

O=C(C(=O)C1CCC1)c1ccc(C(F)(F)F)cc1

Relaxed:
atom,x (bohr),y (bohr),z (bohr)
O1,-1.353,-0.501,4.363
C2,-0.209,-0.725,2.385
C3,2.550,0.176,2.334
O4,4.143,-1.039,1.225
C5,3.057,2.557,3.759
C6,5.727,3.693,3.666
C7,4.503,6.325,3.368
C8,2.039,5.018,2.505
C9,-1.384,-1.871,0.101
C10,-3.845,-2.804,0.337
C11,-5.072,-3.830,-1.732
C12,-3.838,-3.922,-4.055
C13,-5.191,-4.954,-6.325
F14,-6.913,-6.689,-5.691
F15,-3.600,-6.028,-7.963
F16,-6.415,-3.122,-7.578
C17,-1.397,-2.994,-4.314
C18,-0.165,-1.968,-2.235
H19,2.310,2.380,5.668
H20,6.697,3.095,1.952
H21,6.951,3.370,5.284
H22,5.380,7.645,2.062
H23,4.247,7.246,5.190
H24,1.968,4.831,0.453
H25,0.247,5.753,3.189
H26,-4.760,-2.705,2.159
H27,-6.968,-4.565,-1.552
H28,-0.455,-3.088,-6.121
H29,1.745,-1.283,-2.427

0.0697 hartree higher:
atom,x (bohr),y (bohr),z (bohr)
O1,-1.350,-0.414,4.336
C2,-0.228,-0.785,2.331
C3,2.514,0.219,2.368
O4,4.075,-1.110,1.156
C5,2.966,2.475,3.716
C6,5.580,3.668,3.572
C7,4.496,6.291,3.278
C8,2.104,5.014,2.398
C9,-1.236,-1.814,0.081
C10,-3.924,-2.818,0.371
C11,-4.928,-3.760,-1.674
C12,-3.893,-3.905,-4.060
C13,-5.120,-4.935,-6.401
F14,-7.013,-6.745,-5.680
F15,-3.559,-6.059,-8.060
F16,-6.527,-3.063,-7.592
C17,-1.455,-2.987,-4.375
C18,-0.205,-1.959,-2.316
H19,2.423,2.386,5.723
H20,6.758,3.090,1.962
H21,7.025,3.410,5.314
H22,5.350,7.704,2.013
H23,4.269,7.263,5.103
H24,2.013,5.030,0.315
H25,0.353,5.856,3.148
H26,-4.779,-2.674,2.106
H27,-6.982,-4.655,-1.447
H28,-0.508,-3.079,-6.244
H29,1.766,-1.321,-2.459

C[S@@](=O)[C@@H](O)CB(O)O

Relaxed:
atom,x (bohr),y (bohr),z (bohr)
C1,2.882,-3.013,-2.287
S2,1.512,-0.326,-3.828
O3,-0.409,-1.374,-5.620
C4,-0.546,0.772,-1.246
O5,-2.495,-1.018,-1.051
C6,0.713,1.166,1.283
B7,-1.198,2.104,3.399
O8,-3.684,1.474,3.404
O9,-0.261,3.565,5.296
H10,4.315,-2.393,-0.949
H11,1.397,-4.094,-1.366
H12,3.752,-4.121,-3.783
H13,-1.273,2.555,-2.009
H14,-2.847,-1.550,-2.780
H15,2.270,2.504,1.100
H16,1.516,-0.624,1.929
H17,-4.103,0.402,1.992
H18,-1.543,3.970,6.515

0.0198 hartree higher:
atom,x (bohr),y (bohr),z (bohr)
C1,2.882,-3.013,-2.287
S2,1.512,-0.326,-3.828
O3,-0.409,-1.374,-5.620
C4,-0.546,0.772,-1.246
O5,-2.495,-1.018,-1.051
C6,0.713,1.166,1.283
B7,-1.198,2.104,3.399
O8,-3.684,1.474,3.404
O9,-0.261,3.565,5.296
H10,4.601,-2.270,-0.682
H11,1.397,-4.094,-1.366
H12,3.752,-4.121,-3.783
H13,-1.273,2.555,-2.009
H14,-2.847,-1.550,-2.780
H15,2.270,2.504,1.100
H16,1.516,-0.624,1.929
H17,-4.103,0.402,1.992
H18,-1.543,3.970,6.515